# Calculated electron affinities of radicals (isolated molecules, 298.15 K, from a machine-learned potential, ±2 kJ/mol)

| radical | anion | electron affinity (kJ/mol) |
| --- | --- | --- |
| [CH2]S(=O)(=O)C=CC=NC(F)(F)F | [CH2-]S(=O)(=O)C=CC=NC(F)(F)F | 288.9 |